# Bond strengths of CN(C)c1csc(O)n1, calculated (gas phase, 298.15 K, from a machine-learned potential, ±2 kJ/mol)

bond: radicals formed; bond dissociation enthalpy (kJ/mol)
C-N: [CH3] + C[N]c1csc(O)n1; 283.8
O-H: CN(C)c1csc([O])n1 + [H]; 295.2
C-H: [CH2]N(C)c1csc(O)n1 + [H]; 384.1
C-N: C[N]C + Oc1n[c]cs1; 419.4
C-H: CN(C)c1[c]sc(O)n1 + [H]; 457.0
C-O: CN(C)c1cs[c]n1 + [OH]; 472.7